Effects of one substituent, computed (gas phase, 298.15 K, from a machine-learned potential, ±0.5 kcal/mol)

**Bond dissociation enthalpy**

substituent: molecule; product; bond dissociation enthalpy (kcal/mol)
H: CC(=O)C(O)c1ccc(C)cc1; CC(=O)C([O])c1ccc(C)cc1 + [H]; 106.6
acetyl: CC(=O)CC(=O)C(O)c1ccc(C)cc1; CC(=O)CC(=O)C([O])c1ccc(C)cc1 + [H]; 107.0
allyl: C=CCCC(=O)C(O)c1ccc(C)cc1; C=CCCC(=O)C([O])c1ccc(C)cc1 + [H]; 107.2
hydroxy: Cc1ccc(C(O)C(=O)CO)cc1; Cc1ccc(C([O])C(=O)CO)cc1 + [H]; 107.3
propynyl: CC#CCC(=O)C(O)c1ccc(C)cc1; CC#CCC(=O)C([O])c1ccc(C)cc1 + [H]; 107.5
methoxycarbonyl: COC(=O)CC(=O)C(O)c1ccc(C)cc1; COC(=O)CC(=O)C([O])c1ccc(C)cc1 + [H]; 107.7

**Deprotonation enthalpy**

substituent: molecule; product; deprotonation enthalpy (kcal/mol)
nitro: CC(=O)NCC(C)C[N+](=O)[O-]; CC(=O)NCC(C)[CH-][N+](=O)[O-]; 341.8
formyl: CC(=O)NCC(C)CC=O; CC(=O)NCC(C)[CH-]C=O; 345.3
acetyl: CC(=O)CC(C)CNC(C)=O; CC(=O)[CH-]C(C)CNC(C)=O; 349.0
carboxy: CC(=O)NCC(C)CC(=O)O; CC(=O)NCC(C)[CH-]C(=O)O; 355.4
methoxycarbonyl: COC(=O)CC(C)CNC(C)=O; COC(=O)[CH-]C(C)CNC(C)=O; 355.6
methylsulfonyl: CC(=O)NCC(C)CS(C)(=O)=O; CC(=O)NCC(C)[CH-]S(C)(=O)=O; 358.1
carbamoyl: CC(=O)NCC(C)CC(N)=O; CC(=O)NCC(C)[CH-]C(N)=O; 359.8
cyano: CC(=O)NCC(C)CC#N; CC(=O)NCC(C)[CH-]C#N; 363.7

**Proton affinity**

substituent: molecule; product; proton affinity (kcal/mol)
cyano: N#CC(O)C(=O)OCCO; N#CC(O)C(=[OH+])OCCO; 192.2
trifluoromethyl: O=C(OCCO)C(O)C(F)(F)F; OCCOC(=[OH+])C(O)C(F)(F)F; 195.5
nitro: O=C(OCCO)C(O)[N+](=O)[O-]; O=[N+]([O-])C(O)C(=[OH+])OCCO; 196.1
chloro: O=C(OCCO)C(O)Cl; OCCOC(=[OH+])C(O)Cl; 197.6
bromo: O=C(OCCO)C(O)Br; OCCOC(=[OH+])C(O)Br; 198.9
hydroxy: O=C(OCCO)C(O)O; OCCOC(=[OH+])C(O)O; 199.8
carbamoyl: NC(=O)C(O)C(=O)OCCO; NC(=O)C(O)C(=[OH+])OCCO; 201.1
ethynyl: C#CC(O)C(=O)OCCO; C#CC(O)C(=[OH+])OCCO; 201.9
carboxy: O=C(O)C(O)C(=O)OCCO; O=C(O)C(O)C(=[OH+])OCCO; 201.9
H: O=C(CO)OCCO; OCCOC(=[OH+])CO; 202.8
methyl: CC(O)C(=O)OCCO; CC(O)C(=[OH+])OCCO; 204.3
methoxycarbonyl: COC(=O)C(O)C(=O)OCCO; COC(=O)C(O)C(=[OH+])OCCO; 204.5
amino: NC(O)C(=O)OCCO; NC(O)C(=[OH+])OCCO; 205.1
ethyl: CCC(O)C(=O)OCCO; CCC(O)C(=[OH+])OCCO; 205.3
acetoxy: CC(=O)OC(O)C(=O)OCCO; CC(=O)OC(O)C(=[OH+])OCCO; 205.4
vinyl: C=CC(O)C(=O)OCCO; C=CC(O)C(=[OH+])OCCO; 205.5
isopropyl: CC(C)C(O)C(=O)OCCO; CC(C)C(O)C(=[OH+])OCCO; 205.7
hydroxymethyl: O=C(OCCO)C(O)CO; OCCOC(=[OH+])C(O)CO; 205.8
tert-butyl: CC(C)(C)C(O)C(=O)OCCO; CC(C)(C)C(O)C(=[OH+])OCCO; 206.1
cyclopropyl: O=C(OCCO)C(O)C1CC1; OCCOC(=[OH+])C(O)C1CC1; 206.1